Calculated conformers (isolated molecules, atoms numbered as in the SMILES, hydrogens last, ±0.1 kcal/mol)

CO[C@H]1C=C[C@H](CF)C=C1:

| conformer | shape | relative energy (kcal/mol) |
| --- | --- | --- |
| 1 | C1-O2-C3-C4 -64°; C5-C6-C7-F8 173° | 0.00 |
| 2 | C1-O2-C3-C4 -63°; C5-C6-C7-F8 -63° | 0.91 |
| 3 | C1-O2-C3-C4 77°; C5-C6-C7-F8 62° | 1.05 |
| 4 | C1-O2-C3-C4 78°; C5-C6-C7-F8 -63° | 1.86 |

CO[C@H]1C=C[C@@H](CO)C=C1:

| conformer | shape | relative energy (kcal/mol) |
| --- | --- | --- |
| 1 | C1-O2-C3-C4 -65°; C5-C6-C7-O8 61°; C6-C7-O8-H20 48° | 0.00 |
| 2 | C1-O2-C3-C4 -64°; C5-C6-C7-O8 -172°; C6-C7-O8-H20 -175° | 0.71 |
| 3 | C1-O2-C3-C4 -64°; C5-C6-C7-O8 -62°; C6-C7-O8-H20 75° | 0.86 |
| 4 | C1-O2-C3-C4 -64°; C5-C6-C7-O8 -174°; C6-C7-O8-H20 71° | 0.96 |
| 5 | C1-O2-C3-C4 71°; C5-C6-C7-O8 59°; C6-C7-O8-H20 40° | 0.99 |

CO[C@H]1C=C[C@@H](Cc2ccccc2)C=C1:

| conformer | shape | relative energy (kcal/mol) |
| --- | --- | --- |
| 1 | C1-O2-C3-C4 -64°; C5-C6-C7-C8 63°; C6-C7-C8-C9 89° | 0.00 |
| 2 | C1-O2-C3-C4 -64°; C5-C6-C7-C8 -173°; C6-C7-C8-C9 76° | 0.98 |
| 3 | C1-O2-C3-C4 -63°; C5-C6-C7-C8 -172°; C6-C7-C8-C9 73° | 1.00 |
| 4 | C1-O2-C3-C4 159°; C5-C6-C7-C8 -175°; C6-C7-C8-C9 -104° | 2.17 |
| 5 | C1-O2-C3-C4 159°; C5-C6-C7-C8 -61°; C6-C7-C8-C9 -75° | 2.17 |

CO[C@H]1C=C[C@H](Cc2ccccc2)C=C1:

| conformer | shape | relative energy (kcal/mol) |
| --- | --- | --- |
| 1 | C1-O2-C3-C4 -63°; C5-C6-C7-C8 172°; C6-C7-C8-C9 -75° | 0.00 |
| 2 | C1-O2-C3-C4 -63°; C5-C6-C7-C8 -63°; C6-C7-C8-C9 89° | 0.18 |
| 3 | C1-O2-C3-C4 76°; C5-C6-C7-C8 61°; C6-C7-C8-C9 -101° | 1.17 |
| 4 | C1-O2-C3-C4 159°; C5-C6-C7-C8 60°; C6-C7-C8-C9 75° | 1.20 |